Calculated deprotonation enthalpies of CC(O)=CCCO (gas phase, 298.15 K, from a machine-learned potential, ±0.4 kcal/mol)

ion formed,atom,deprotonation enthalpy (kcal/mol)
CC([O-])=CCCO,O,345.7